Isomers of C11H11F2NO2 (calculated, isolated molecules, 298.15 K, ±1.1 kJ/mol)

isomer	enthalpy above the lowest of these (kJ/mol)
COc1ccc([C@@H]2NC(=O)[C@H]2C(F)F)cc1	0.0
COc1ccc([C@@H]2NC(=O)[C@@H]2C(F)F)cc1	8.1